## Reaction thermochemistry (computed, gas phase, 298.15 K, ±0.04 eV)

reaction	reaction enthalpy (eV)	Gibbs energy of reaction (eV)	log10 K
COc1ccc(C(N)C(=O)NCC2CC2)cc1 + C ⇌ CC1CC1 + CNC(=O)C(N)c1ccc(OC)cc1	0.240	0.095	-1.6